# Reaction enthalpies from bond strengths (computed, gas phase, 298.15 K, bond dissociation enthalpies in kcal/mol, ±0.5 kcal/mol)

NCCNc1cccc(Cl)c1 + O → ONc1cccc(Cl)c1 + CCN: ΔH 42.7 kcal/mol
  broken: N-C in NCCNc1cccc(Cl)c1 76.5, O-H in O 118.6
  formed: N-O in ONc1cccc(Cl)c1 50.7, C-H in CCN 101.7

CCC(=O)COP(=O)(O)O + O → CO + CC(=O)COP(=O)(O)O: ΔH 15.1 kcal/mol
  broken: C-C in CCC(=O)COP(=O)(O)O 85.0, O-H in O 118.6
  formed: C-O in CO 91.8, C-H in CC(=O)COP(=O)(O)O 96.7

COP(=O)(Cc1ccncc1)OC + OO → COP(=O)(O)OC + OCc1ccncc1: ΔH -73.8 kcal/mol
  broken: P-C in COP(=O)(Cc1ccncc1)OC 81.7, O-O in OO 50.1
  formed: P-O in COP(=O)(O)OC 123.7, C-O in OCc1ccncc1 81.9

O=C(CF)C(O)c1cccs1 + Br → O=C(Br)CF + OCc1cccs1: ΔH 4.9 kcal/mol
  broken: C-C in O=C(CF)C(O)c1cccs1 69.1, Br-H in Br 87.2
  formed: C-Br in O=C(Br)CF 68.8, C-H in OCc1cccs1 82.6